# Conformers (computed, gas phase, atoms numbered as in the SMILES, hydrogens last, ±0.4 kJ/mol)

## NCC(=O)C1CC1

conformer: shape | ΔE (kJ/mol)
1: H8-N1-C2-C3 58°; N1-C2-C3-O4 0°; C2-C3-C5-C6 147° | 0.0
2: H8-N1-C2-C3 18°; N1-C2-C3-O4 -10°; C2-C3-C5-C6 148°; hydrogen bond N1-H···O4 2.17 Å | 3.0
3: H8-N1-C2-C3 -74°; N1-C2-C3-O4 139°; C2-C3-C5-C6 149° | 9.3

## NCC(=O)CC1CC1

1: H9-N1-C2-C3 -59°; N1-C2-C3-O4 -2°; C2-C3-C5-C6 -93°; C3-C5-C6-C7 158° | 0.0
2: H9-N1-C2-C3 57°; N1-C2-C3-O4 -2°; C2-C3-C5-C6 173°; C3-C5-C6-C7 -158° | 0.0
3: H9-N1-C2-C3 -28°; N1-C2-C3-O4 17°; C2-C3-C5-C6 -162°; C3-C5-C6-C7 88° | 1.9
4: H9-N1-C2-C3 141°; N1-C2-C3-O4 -12°; C2-C3-C5-C6 -96°; C3-C5-C6-C7 88° | 2.7
5: H9-N1-C2-C3 62°; N1-C2-C3-O4 5°; C2-C3-C5-C6 102°; C3-C5-C6-C7 -24° | 4.0